## Electron affinities of radicals, computed (isolated molecules, 298.15 K, machine-learned potential, ±2 kJ/mol)

radical: anion; electron affinity (kJ/mol)
- COC(C)([O])C(F)F: COC(C)([O-])C(F)F; 287
- CC(C)(C)C=CC=NC([O])=O: CC(C)(C)C=CC=NC(=O)[O-]; 343